One bond to hydrogen stretched or pressed: calculated positions (Å) and forces (eV/Å, ±0.009); atoms in the order of the SMILES, hydrogens last

molecule                       bond     relaxed length (Å)  length (Å)  force on H, away from its neighbour (eV/Å)  energy above the relaxed shape (eV)
N#CCSSCS                       C6–H10   1.08                1.19        -2.70                                       0.16
N[C@@H]1CO[C@@H](P(=O)(O)O)C1  O9–H18   0.96                1.16        -5.33                                       0.64
C#CC/C(O)=C/[Si](C)(C)C        C1–H11   1.07                1.17        -3.17                                       0.19
C=CCC(=N)OCB(O)O               N5–H16   1.01                1.22        -4.62                                       0.58
CO[C@@H]1CCC=C[C@@H]1C(F)F     C9–H23   1.08                0.95        6.58                                        0.38
BrN1CCN=N1                     C4–H10   1.09                1.20        -2.62                                       0.16
c1ccc([C@@H]2C[C@H]2C2CC2)cc1  C11–H25  1.08                1.19        -2.76                                       0.16
O=C(CCO)CCF                    O5–H13   0.96                0.89        5.17                                        0.18

**N#CCSSCS**

{"atoms": ["N", "C", "C", "S", "S", "C", "S", "H", "H", "H", "H", "H"],
 "positions": [[1.28, -1.29, 1.45], [1.54, -0.99, 0.37], [1.8, -0.58, -1.01], [0.92, 0.96, -1.45], [-1.02, 0.44, -1.14], [-1.31, 0.97, 0.57], [-2.98, 0.48, 1.03], [2.86, -0.37, -1.14], [1.51, -1.38, -1.69], [-0.51, 0.48, 1.3], [-1.27, 2.05, 0.63], [-2.72, -0.83, 1.14]],
 "forces": [[0.0, -0.02, 0.06], [0.01, 0.0, -0.07], [0.01, 0.0, -0.01], [0.01, 0.01, 0.0], [0.01, -0.01, 0.06], [1.68, -1.1, 1.54], [0.05, -0.02, 0.0], [0.0, 0.0, 0.0], [0.0, 0.0, 0.01], [-1.81, 1.15, -1.64], [0.06, -0.01, 0.05], [-0.01, 0.01, 0.0]]}

**N[C@@H]1CO[C@@H](P(=O)(O)O)C1**

{"atoms": ["N", "C", "C", "O", "C", "P", "O", "O", "O", "C", "H", "H", "H", "H", "H", "H", "H", "H", "H", "H"],
 "positions": [[-1.52, -1.84, 1.37], [-1.21, -1.3, 0.05], [0.21, -1.67, -0.32], [1.01, -0.73, 0.42], [0.3, 0.53, 0.42], [1.23, 1.58, -0.72], [1.02, 1.26, -2.13], [2.71, 1.47, -0.17], [0.87, 3.07, -0.31], [-1.14, 0.23, -0.04], [-2.4, -1.48, 1.7], [-0.81, -1.55, 2.03], [-1.93, -1.71, -0.67], [0.5, -2.66, 0.01], [0.39, -1.55, -1.39], [0.34, 0.94, 1.43], [2.97, 0.55, -0.09], [0.59, 3.68, -1.25], [-1.28, 0.55, -1.08], [-1.88, 0.72, 0.58]],
 "forces": [[0.0, -0.01, -0.01], [0.02, 0.03, -0.01], [0.02, 0.01, 0.01], [-0.02, -0.01, 0.0], [-0.02, -0.01, 0.03], [-0.08, 0.19, -0.21], [0.0, -0.09, -0.08], [0.04, -0.01, 0.01], [-1.31, 2.96, -3.94], [0.03, -0.02, 0.01], [-0.01, 0.0, 0.01], [0.0, 0.0, 0.0], [-0.01, -0.01, 0.0], [0.0, 0.0, 0.0], [0.0, 0.0, -0.01], [0.0, -0.01, 0.0], [0.0, 0.0, 0.01], [1.34, -3.04, 4.18], [0.0, 0.01, -0.01], [-0.01, 0.01, 0.01]]}

**C#CC/C(O)=C/[Si](C)(C)C**

{"atoms": ["C", "C", "C", "C", "O", "C", "Si", "C", "C", "C", "H", "H", "H", "H", "H", "H", "H", "H", "H", "H", "H", "H", "H", "H"],
 "positions": [[-0.76, 3.66, 2.77], [-1.17, 2.57, 2.45], [-1.56, 1.22, 2.06], [-0.57, 0.6, 1.11], [0.75, 0.79, 1.43], [-0.9, -0.16, 0.06], [0.34, -0.97, -1.08], [-0.62, -1.88, -2.4], [1.43, 0.32, -1.87], [1.4, -2.18, -0.12], [-0.4, 4.73, 3.07], [-2.54, 1.22, 1.61], [-1.61, 0.6, 2.97], [0.82, 1.56, 2.0], [-1.96, -0.3, -0.1], [0.06, -2.38, -3.09], [-1.24, -1.19, -2.98], [-1.27, -2.64, -1.96], [2.14, -0.13, -2.56], [0.83, 1.04, -2.44], [1.99, 0.87, -1.11], [0.79, -2.97, 0.31], [1.92, -1.67, 0.69], [2.15, -2.64, -0.77]],
 "forces": [[1.0, 2.96, 0.84], [-0.02, -0.05, -0.01], [-0.03, 0.0, 0.01], [0.01, -0.03, -0.02], [0.0, 0.01, 0.0], [0.01, 0.01, 0.0], [0.0, 0.0, 0.0], [0.0, 0.0, 0.01], [0.01, 0.01, 0.01], [0.0, 0.01, 0.0], [-0.97, -2.9, -0.83], [0.01, 0.0, 0.0], [0.0, 0.0, -0.01], [0.0, 0.0, 0.0], [-0.01, 0.0, 0.0], [0.0, 0.0, 0.0], [0.0, 0.01, 0.0], [0.0, 0.0, 0.0], [0.0, 0.0, 0.0], [0.0, 0.0, 0.0], [-0.01, 0.0, -0.01], [0.01, 0.0, 0.0], [0.0, -0.01, -0.01], [-0.01, 0.0, 0.01]]}

**C=CCC(=N)OCB(O)O**

{"atoms": ["C", "C", "C", "C", "N", "O", "C", "B", "O", "O", "H", "H", "H", "H", "H", "H", "H", "H", "H", "H"],
 "positions": [[0.08, -0.73, 2.95], [-0.7, -1.17, 1.97], [-1.7, -0.33, 1.23], [-1.39, -0.25, -0.23], [-2.2, -0.67, -1.12], [-0.17, 0.32, -0.42], [0.31, 0.44, -1.76], [1.81, 0.96, -1.66], [2.45, 1.28, -2.81], [2.43, 1.07, -0.46], [0.02, 0.3, 3.29], [0.78, -1.38, 3.46], [-0.63, -2.21, 1.65], [-2.7, -0.75, 1.33], [-1.7, 0.68, 1.65], [-1.77, -0.51, -2.25], [0.29, -0.53, -2.27], [-0.32, 1.13, -2.34], [3.35, 1.57, -2.65], [1.84, 0.81, 0.25]],
 "forces": [[-0.02, 0.01, -0.02], [0.02, -0.04, -0.01], [-0.06, -0.03, 0.02], [0.28, 0.11, -0.35], [1.07, 0.35, -4.04], [0.1, 0.04, -0.04], [0.04, 0.05, 0.06], [-0.01, 0.0, 0.01], [-0.01, 0.0, 0.0], [0.02, 0.0, 0.02], [0.0, 0.0, 0.0], [0.0, 0.0, 0.0], [0.0, 0.02, 0.01], [-0.01, 0.0, 0.01], [-0.01, 0.01, -0.02], [-1.45, -0.51, 4.36], [0.02, 0.0, -0.01], [0.02, 0.0, 0.0], [0.01, 0.0, 0.0], [0.0, 0.01, -0.01]]}

**CO[C@@H]1CCC=C[C@@H]1C(F)F**

{"atoms": ["C", "O", "C", "C", "C", "C", "C", "C", "C", "F", "F", "H", "H", "H", "H", "H", "H", "H", "H", "H", "H", "H", "H"],
 "positions": [[2.25, 1.24, 0.18], [1.06, 0.76, -0.38], [0.05, 0.49, 0.59], [0.32, -0.8, 1.35], [0.49, -1.96, 0.38], [-0.61, -1.99, -0.64], [-1.4, -0.94, -0.88], [-1.27, 0.37, -0.16], [-1.44, 1.53, -1.13], [-1.37, 2.71, -0.45], [-2.69, 1.48, -1.68], [2.93, 1.47, -0.64], [2.73, 0.51, 0.84], [2.07, 2.16, 0.76], [0.0, 1.34, 1.27], [-0.52, -0.98, 2.01], [1.21, -0.69, 1.98], [0.5, -2.91, 0.93], [1.45, -1.89, -0.13], [-0.75, -2.9, -1.21], [-2.19, -1.02, -1.62], [-2.09, 0.48, 0.56], [-0.8, 1.54, -1.83]],
 "forces": [[0.0, 0.01, -0.02], [-0.01, 0.0, -0.03], [-0.03, 0.0, 0.0], [0.0, 0.02, 0.02], [0.01, 0.0, 0.01], [-0.02, 0.0, -0.01], [0.02, -0.01, -0.01], [-0.06, -0.01, 0.07], [-4.22, -0.19, 4.74], [-0.01, 0.1, 0.09], [-0.11, -0.03, -0.03], [0.0, 0.0, 0.01], [0.0, -0.01, 0.0], [0.0, 0.0, 0.01], [0.0, 0.0, 0.0], [0.02, 0.0, -0.01], [-0.01, 0.0, -0.01], [0.0, -0.01, 0.0], [0.0, 0.0, -0.01], [0.0, 0.0, 0.0], [0.0, 0.0, 0.01], [0.0, -0.01, 0.01], [4.43, 0.14, -4.87]]}

**BrN1CCN=N1**

{"atoms": ["Br", "N", "C", "C", "N", "N", "H", "H", "H", "H"],
 "positions": [[0.51, -1.21, 2.53], [-0.37, -0.48, 1.05], [0.4, 0.54, 0.33], [-0.23, 0.38, -1.04], [-0.62, -1.06, -1.05], [-0.66, -1.51, 0.1], [1.46, 0.3, 0.32], [0.24, 1.51, 0.78], [0.42, 0.58, -1.88], [-1.24, 1.01, -1.15]],
 "forces": [[0.0, 0.0, 0.0], [0.0, -0.01, 0.01], [-0.12, 0.07, -0.01], [-2.0, 1.18, -0.18], [-0.04, 0.11, -0.03], [0.01, 0.02, 0.02], [0.02, -0.01, -0.02], [0.01, -0.02, -0.01], [-0.09, 0.06, -0.02], [2.21, -1.39, 0.23]]}

**c1ccc([C@@H]2C[C@H]2C2CC2)cc1**

{"atoms": ["C", "C", "C", "C", "C", "C", "C", "C", "C", "C", "C", "C", "H", "H", "H", "H", "H", "H", "H", "H", "H", "H", "H", "H", "H", "H"],
 "positions": [[-1.84, 3.34, 0.83], [-2.15, 2.41, -0.16], [-1.42, 1.23, -0.27], [-0.36, 0.97, 0.61], [0.4, -0.31, 0.51], [1.91, -0.29, 0.45], [1.11, -0.65, -0.77], [1.13, -2.04, -1.32], [0.78, -3.23, -0.48], [-0.16, -2.78, -1.56], [-0.06, 1.91, 1.59], [-0.79, 3.08, 1.7], [-2.41, 4.25, 0.91], [-2.96, 2.6, -0.85], [-1.65, 0.51, -1.04], [-0.04, -1.14, 1.05], [2.39, 0.67, 0.48], [2.43, -1.09, 0.95], [1.06, 0.13, -1.53], [1.91, -2.21, -2.05], [1.34, -4.13, -0.64], [0.48, -3.07, 0.55], [-1.06, -2.28, -1.25], [-0.25, -3.39, -2.45], [0.84, 1.69, 2.34], [-0.54, 3.8, 2.47]],
 "forces": [[0.01, -0.03, 0.0], [-0.01, 0.02, 0.0], [-0.01, 0.03, 0.02], [0.12, -0.03, 0.08], [-0.01, 0.01, 0.0], [0.0, 0.0, -0.02], [0.01, -0.02, -0.01], [0.02, 0.01, 0.0], [0.01, -0.01, -0.01], [0.0, 0.0, -0.01], [1.91, -0.46, 1.59], [0.07, -0.01, 0.05], [0.0, -0.01, 0.0], [0.0, 0.0, -0.01], [0.01, -0.01, 0.0], [0.0, -0.01, 0.0], [0.0, -0.01, 0.01], [0.0, 0.0, 0.0], [0.0, 0.0, 0.0], [-0.02, 0.0, 0.01], [-0.01, 0.01, 0.01], [0.0, 0.0, 0.0], [0.0, 0.0, 0.0], [0.0, 0.0, 0.0], [-2.09, 0.49, -1.74], [0.0, 0.02, 0.02]]}

**O=C(CCO)CCF**

{"atoms": ["O", "C", "C", "C", "O", "C", "C", "F", "H", "H", "H", "H", "H", "H", "H", "H", "H"],
 "positions": [[1.09, -0.52, 0.99], [0.07, -0.15, 0.45], [-0.02, 1.14, -0.32], [1.3, 1.87, -0.39], [1.77, 2.26, 0.89], [-1.17, -1.02, 0.52], [-0.97, -2.27, -0.31], [-0.82, -1.91, -1.65], [-0.4, 0.9, -1.32], [-0.78, 1.76, 0.16], [2.04, 1.24, -0.9], [1.19, 2.79, -0.97], [1.95, 1.5, 1.31], [-2.05, -0.49, 0.17], [-1.32, -1.32, 1.56], [-0.06, -2.79, -0.01], [-1.82, -2.94, -0.24]],
 "forces": [[-0.04, 0.03, -0.04], [0.04, -0.03, 0.05], [0.0, 0.03, 0.01], [-0.01, 0.12, -0.03], [-1.14, 4.23, -2.57], [0.01, 0.01, -0.03], [-0.01, -0.01, 0.02], [0.01, 0.0, 0.01], [0.0, 0.0, -0.01], [0.01, -0.01, 0.0], [0.01, 0.0, 0.02], [-0.01, -0.03, -0.01], [1.16, -4.33, 2.59], [-0.01, 0.0, 0.0], [0.0, -0.01, 0.01], [0.0, 0.0, -0.01], [0.0, 0.0, -0.01]]}